A relaxed molecule: computed positions (Å); atoms in the order of the SMILES, hydrogens last

atom x y z
C1 0.194 -0.238 2.742
O2 0.318 0.004 1.358
C3 -0.783 -0.503 0.633
B4 -0.653 -0.240 -0.891
C5 0.616 0.509 -1.417
N6 0.596 0.687 -2.886
O7 1.070 -0.210 -3.567
O8 0.066 1.698 -3.324
H9 0.142 -1.311 2.949
H10 1.072 0.180 3.226
H11 -0.704 0.240 3.145
H12 -1.728 -0.063 0.993
H13 -0.898 -1.587 0.798
H14 -1.507 -0.607 -1.633
H15 0.685 1.497 -0.963
H16 1.513 -0.054 -1.163

Bonds of each atom but hydrogen, with their lengths:
C1: O2 1.410, H9 1.094, H10 1.086, H11 1.094
O2: C1 1.410, C3 1.412
C3: O2 1.412, B4 1.552, H12 1.103, H13 1.102
B4: C3 1.552, C5 1.565, H14 1.189
C5: B4 1.565, N6 1.480, H15 1.090, H16 1.089
N6: C5 1.480, O7 1.222, O8 1.223
O7: N6 1.222
O8: N6 1.223

Double bond: N6=O7

SMILES: COCBC[N+](=O)[O-]